Reaction thermochemistry, calculated (gas phase, 298.15 K, from a machine-learned potential, ±0.03 eV):

reaction                                                                                  ΔH (eV)
O=[N+]([O-])C1CCCS1 + hydrogen peroxide (OO) ⇌ O=[N+]([O-])C1CCCS1=O + water (O)          -2.097
O=[N+]([O-])C1CCCS1 + chlorine (ClCl) ⇌ O=[N+]([O-])C1CCC(Cl)S1 + hydrogen chloride (Cl)  -1.247
O=[N+]([O-])C1CCCS1 + chlorine (ClCl) ⇌ O=[N+]([O-])C1SCCC1Cl + hydrogen chloride (Cl)    -1.237
O=[N+]([O-])C1CCCS1 + 3 hydrogen ([H][H]) ⇌ NC1CCCS1 + 2 water (O)                        -4.602
CC1CCCC(S)C1 + chlorine (ClCl) ⇌ SC1CCCC(CCl)C1 + hydrogen chloride (Cl)                  -1.239
CC1CCCC(S)C1 + chlorine (ClCl) ⇌ CC1CC(S)CC(Cl)C1 + hydrogen chloride (Cl)                -1.374
CCC(=O)C=C(C)O + hydrogen bromide (Br) ⇌ CCC(=O)C(Br)C(C)O                                0.073
CCC(=O)C=C(C)O + water (O) ⇌ CCC(=O)C(O)C(C)O                                             0.193
CCC(=O)C=C(C)O + chlorine (ClCl) ⇌ CC(O)=CC(=O)CCCl + hydrogen chloride (Cl)              -1.212
CCC(=O)C=C(C)O + methanol (CO) ⇌ CCC(O)(C=C(C)O)OC                                        0.050
CCC(=O)C=C(C)O + methane (C) ⇌ C=C(C)O + 2-butanone (CCC(C)=O)                            0.705
CCC(=O)C=C(C)O + chlorine (ClCl) ⇌ CCC(=O)C=C(O)CCl + hydrogen chloride (Cl)              -1.073
CCC(=O)C=C(C)O + bromine (BrBr) ⇌ CCC(=O)C(Br)C(C)(O)Br                                   -0.682
CCC(=O)C=C(C)O + hydrogen chloride (Cl) ⇌ CCC(=O)CC(C)(O)Cl                               -0.214
C=CC(=O)OCCN + hydrogen chloride (Cl) ⇌ NCCOC(=O)CCCl                                     -0.613
C=CC(=O)OCCN + chlorine (ClCl) ⇌ C=CC(=O)OC(Cl)CN + hydrogen chloride (Cl)                -1.334
C=CC(=O)OCCN + water (O) ⇌ acrylic acid (C=CC(=O)O) + ethanolamine (NCCO)                 0.123
C=CC(=O)OCCN + chlorine (ClCl) ⇌ C=CC(=O)OCC(N)Cl + hydrogen chloride (Cl)                -1.516
C=CC(=O)OCCN + methane (C) ⇌ C=CC(=O)OCC + methylamine (CN)                               0.199
C=CC(=O)OCCN + hydrogen ([H][H]) ⇌ CCC(=O)OCCN                                            -1.326
C=CC(=O)OCCN + hydrogen bromide (Br) ⇌ NCCOC(=O)CCBr                                      -0.712
C=CC(=O)OCCN + bromine (BrBr) ⇌ NCCOC(=O)C(Br)CBr                                         -1.093
COCC([SiH3])C#N + methane (C) ⇌ acetonitrile (CC#N) + COCC[SiH3]                          0.074
COCC([SiH3])C#N + methane (C) ⇌ CC([SiH3])C#N + dimethyl ether (COC)                      0.249
COCC([SiH3])C#N + water (O) ⇌ COCC([SiH3])C(N)=O                                          -0.842
COCC([SiH3])C#N + chlorine (ClCl) ⇌ COCC([SiH3])(Cl)C#N + hydrogen chloride (Cl)          -1.015
COCC([SiH3])C#N + chlorine (ClCl) ⇌ N#CC([SiH3])COCCl + hydrogen chloride (Cl)            -1.358
CNS(=O)(=O)CC(=O)O + chlorine (ClCl) ⇌ CNS(=O)(=O)C(Cl)C(=O)O + hydrogen chloride (Cl)    -0.906
CNS(=O)(=O)CC(=O)O + methanol (CO) ⇌ CNS(=O)(=O)CC(=O)OC + water (O)                      -0.256
CNS(=O)(=O)CC(=O)O + methane (C) ⇌ acetic acid (CC(=O)O) + CNS(C)(=O)=O                   -0.011
CNS(=O)(=O)CC(=O)O ⇌ CNS(C)(=O)=O + carbon dioxide (O=C=O)                                -0.406
CNS(=O)(=O)CC(=O)O + methylamine (CN) ⇌ CNC(=O)CS(=O)(=O)NC + water (O)                   -0.425
CNS(=O)(=O)CC(=O)O + chlorine (ClCl) ⇌ O=C(O)CS(=O)(=O)NCCl + hydrogen chloride (Cl)      -1.330
CNS(=O)(=O)CC(=O)O + methane (C) ⇌ CCS(=O)(=O)NC + formic acid (O=CO)                     0.263